Calculated enthalpies of homolysis (gas phase, 298.15 K, ±2 kJ/mol)

COc1noc(CO)n1

bond: radicals formed | enthalpy of homolysis (kJ/mol)
C-O: methyl radical ([CH3]) + [O]c1noc(CO)n1 | 301.1
C-O: methoxy radical (C[O]) + OCc1n[c]no1 | 468.3
C-C: COc1n[c]on1 + [CH2]O | 453.6
C-O: [CH2]c1nc(OC)no1 + hydroxyl radical ([OH]) | 348.2
C-H: [CH2]Oc1noc(CO)n1 + hydrogen atom ([H]) | 420.0
C-H: COc1noc([CH]O)n1 + hydrogen atom ([H]) | 344.1
O-H: COc1noc(C[O])n1 + hydrogen atom ([H]) | 453.2

COc1nonc1C

C-O: methyl radical ([CH3]) + Cc1nonc1[O] | 291.3
C-O: methoxy radical (C[O]) + Cc1[c]non1 | 458.2
C-C: COc1[c]non1 + methyl radical ([CH3]) | 476.4
C-H: [CH2]Oc1nonc1C + hydrogen atom ([H]) | 418.2
C-H: [CH2]c1nonc1OC + hydrogen atom ([H]) | 388.1

COc1nsnc1NN

C-O: methyl radical ([CH3]) + NNc1nsnc1[O] | 246.2
C-O: methoxy radical (C[O]) + NNc1[c]nsn1 | 446.7
C-N: COc1[c]nsn1 + [NH]N | 375.1
N-N: COc1nsnc1[NH] + amino radical ([NH2]) | 235.0
C-H: [CH2]Oc1nsnc1NN + hydrogen atom ([H]) | 415.6
N-H: COc1nsnc1[N]N + hydrogen atom ([H]) | 314.1
N-H: COc1nsnc1N[NH] + hydrogen atom ([H]) | 341.9

COc1oc(O)nc1N

C-O: methyl radical ([CH3]) + Nc1nc(O)oc1[O] | 137.2
C-O: methoxy radical (C[O]) + Nc1[c]oc(O)n1 | 415.8
C-O: COc1o[c]nc1N + hydroxyl radical ([OH]) | 504.1
C-N: COc1[c]nc(O)o1 + amino radical ([NH2]) | 461.2
C-H: [CH2]Oc1oc(O)nc1N + hydrogen atom ([H]) | 415.8
O-H: COc1oc([O])nc1N + hydrogen atom ([H]) | 259.3
N-H: COc1oc(O)nc1[NH] + hydrogen atom ([H]) | 335.9

CP(C)C1CC(C=O)S1

C-P: methyl radical ([CH3]) + C[P]C1CC(C=O)S1 | 316.4
C-P: C[P]C + O=CC1C[CH]S1 | 291.4
C-C: CP(C)C1C[CH]S1 + formyl radical ([CH]=O) | 325.1
C-H: [CH2]P(C)C1CC(C=O)S1 + hydrogen atom ([H]) | 408.7
C-H: CP(C)[C]1CC(C=O)S1 + hydrogen atom ([H]) | 378.8
C-H: CP(C)C1[CH]C(C=O)S1 + hydrogen atom ([H]) | 415.3
C-H: CP(C)C1C[C](C=O)S1 + hydrogen atom ([H]) | 340.3
C-H: CP(C)C1CC([C]=O)S1 + hydrogen atom ([H]) | 379.1